A distorted molecule: calculated forces (eV/Å, ±0.009) and positions (Å); atoms in the order of the SMILES, hydrogens last

**C(=C\C1CC1)/Oc1ccccc1**

Energy above the relaxed shape: 0.53 eV

C1: force (0.48, 1.34, 2.05); at (0.09, 0.48, -0.95)
C2: force (-1.21, -0.62, -2.26); at (-0.13, 0.10, -2.17)
C3: force (0.30, 1.33, -0.12); at (0.91, -0.49, -3.04)
C4: force (-0.83, -2.81, -1.63); at (1.05, -1.93, -3.15)
C5: force (1.06, -0.11, 0.45); at (2.08, -1.18, -2.42)
O6: force (0.96, -0.70, -0.59); at (-0.92, 1.14, -0.24)
C7: force (-2.34, 2.26, 2.28); at (-0.89, 0.92, 1.09)
C8: force (-0.19, 0.62, 0.50); at (-0.33, -0.18, 1.72)
C9: force (-0.73, 0.71, -0.02); at (-0.40, -0.29, 3.12)
C10: force (0.30, 0.17, -1.95); at (-1.07, 0.66, 3.90)
C11: force (0.91, -1.27, -1.51); at (-1.68, 1.78, 3.27)
C12: force (2.21, -2.80, -0.35); at (-1.65, 1.94, 1.89)
H13: force (-0.83, -0.04, -0.40); at (1.08, 0.46, -0.44)
H14: force (0.77, 0.01, 0.36); at (-1.15, 0.19, -2.58)
H15: force (-0.18, 0.13, 0.32); at (1.14, 0.04, -3.96)
H16: force (0.16, 0.15, -0.02); at (0.37, -2.55, -2.59)
H17: force (-0.21, 0.59, 1.02); at (1.30, -2.38, -4.14)
H18: force (0.18, 0.27, -0.25); at (3.05, -1.12, -2.86)
H19: force (-0.21, 0.24, 0.30); at (2.13, -1.36, -1.36)
H20: force (0.22, -0.37, -0.10); at (0.15, -0.93, 1.12)
H21: force (0.16, -0.15, 0.08); at (0.03, -1.15, 3.60)
H22: force (-0.07, -0.11, 0.98); at (-1.09, 0.57, 4.95)
H23: force (-0.74, 0.93, 1.05); at (-2.15, 2.53, 3.82)
H24: force (-0.16, 0.21, -0.20); at (-2.07, 2.79, 1.39)